Proton affinities (computed, gas phase, 298.15 K, from a machine-learned potential, ±2 kJ/mol):

CC(=O)Nc1nc(C)c[nH]1:

| ion formed | atom | proton affinity (kJ/mol) |
| --- | --- | --- |
| CC(=O)Nc1[nH]cc(C)[nH+]1 | N | 963 |
| CC(=[OH+])Nc1nc(C)c[nH]1 | O | 857 |

O=C(NCCO)OC[N+](=O)[O-]:

| ion formed | atom | proton affinity (kJ/mol) |
| --- | --- | --- |
| O=[N+]([O-])COC(=[OH+])NCCO | O | 867 |

CSC(O)S:

| ion formed | atom | proton affinity (kJ/mol) |
| --- | --- | --- |
| C[SH+]C(O)S | S | 816 |

NC(C(=O)NCF)C1CC1:

| ion formed | atom | proton affinity (kJ/mol) |
| --- | --- | --- |
| [NH3+]C(C(=O)NCF)C1CC1 | N | 922 |
| NC(C(=[OH+])NCF)C1CC1 | O | 894 |

FC(F)C#CCC1CO1:

| ion formed | atom | proton affinity (kJ/mol) |
| --- | --- | --- |
| FC(F)C#CCC1C[OH+]1 | O | 797 |

CC1CN(P(C)C)CN1:

| ion formed | atom | proton affinity (kJ/mol) |
| --- | --- | --- |
| CC1CN([PH+](C)C)CN1 | P | 986 |
| CC1C[NH+](P(C)C)CN1 | N | 960 |
| CC1CN(P(C)C)C[NH2+]1 | N | 955 |

CC(=O)N1CCN([N+](=O)[O-])CC1:

| ion formed | atom | proton affinity (kJ/mol) |
| --- | --- | --- |
| CC(=[OH+])N1CCN([N+](=O)[O-])CC1 | O | 885 |
| CC(=O)N1CC[NH+]([N+](=O)[O-])CC1 | N | 810 |

O=CC1CCC(C2CO2)C1=O:

| ion formed | atom | proton affinity (kJ/mol) |
| --- | --- | --- |
| O=CC1CCC(C2C[OH+]2)C1=O | O | 856 |
| O=CC1CCC(C2CO2)C1=[OH+] | O | 839 |
| O=C1C(C=[OH+])CCC1C1CO1 | O | 835 |

COc1nc(Cl)c[nH]1:

| ion formed | atom | proton affinity (kJ/mol) |
| --- | --- | --- |
| COc1[nH]cc(Cl)[nH+]1 | N | 919 |
| C[OH+]c1nc(Cl)c[nH]1 | O | 718 |

CC(=O)NCCCCBr:

| ion formed | atom | proton affinity (kJ/mol) |
| --- | --- | --- |
| CC(=[OH+])NCCCCBr | O | 909 |

C=CN(C)CC(N)=O:

| ion formed | atom | proton affinity (kJ/mol) |
| --- | --- | --- |
| C=C[NH+](C)CC(N)=O | N | 929 |
| C=CN(C)CC(N)=[OH+] | O | 896 |